A relaxed molecule: calculated positions (Å); atoms in the order of the SMILES, hydrogens last

15
C3H8BFO2
C 1.028 -0.592 1.885
C -0.115 -0.329 0.916
C 0.355 0.270 -0.395
F 1.248 -0.640 -1.018
B -0.808 0.575 -1.427
O -0.821 -0.003 -2.654
O -1.798 1.426 -1.053
H 0.663 -1.028 2.813
H 1.546 0.336 2.129
H 1.753 -1.277 1.449
H -0.659 -1.253 0.709
H -0.833 0.370 1.348
H 0.944 1.168 -0.190
H -0.055 -0.570 -2.767
H -2.451 1.547 -1.746

Bonds of each atom but hydrogen, with their lengths:
C1: C2 1.521, H8 1.088, H9 1.090, H10 1.089
C2: C1 1.521, C3 1.516, H11 1.092, H12 1.091
C3: C2 1.516, F4 1.419, B5 1.584, H13 1.093
F4: C3 1.419
B5: C3 1.584, O6 1.356, O7 1.358
O6: B5 1.356, H14 0.960
O7: B5 1.358, H15 0.960

SMILES: CC[C@@H](F)B(O)O